# Calculated conformers of CS(=O)(=O)C/C=C\C(=O)CN (gas phase, atoms numbered as in the SMILES, hydrogens last, ±0.1 kcal/mol)

conformer,shape,ΔE (kcal/mol)
1,C1-S2-C5-C6 -70°; S2-C5-C6-C7 108°; C6-C7-C8-O9 -20°; C7-C8-C10-N11 179°; C8-C10-N11-H21 -58°,0.00
2,C1-S2-C5-C6 -175°; S2-C5-C6-C7 82°; C6-C7-C8-O9 44°; C7-C8-C10-N11 171°; C8-C10-N11-H21 48°,1.45
3,C1-S2-C5-C6 -175°; S2-C5-C6-C7 83°; C6-C7-C8-O9 43°; C7-C8-C10-N11 175°; C8-C10-N11-H21 48°,1.46
4,C1-S2-C5-C6 -68°; S2-C5-C6-C7 109°; C6-C7-C8-O9 -19°; C7-C8-C10-N11 -36°; C8-C10-N11-H21 -75°,1.50
5,C1-S2-C5-C6 69°; S2-C5-C6-C7 -106°; C6-C7-C8-O9 16°; C7-C8-C10-N11 -47°; C8-C10-N11-H21 -78°,1.67